Bond lengths and angles, calculated (isolated molecules, atoms numbered as in the SMILES, hydrogens last)

NC[C@H]1O[C@H](S)C[C@H]2CCC[C@H]21

bond: length (Å)
N1-C2: 1.456
C2-C3: 1.518
C3-O4: 1.430
O4-C5: 1.405
C5-S6: 1.837
C5-C7: 1.522
C7-C8: 1.527
C8-C9: 1.527
C9-C10: 1.544
C10-C11: 1.547
C11-C12: 1.537
C12-C3: 1.521
C12-C8: 1.535

angle: value (degrees)
N1-C2-C3: 115.2
C2-C3-O4: 105.9
C2-C3-C12: 113.7
O4-C3-C12: 111.5
C3-O4-C5: 114.8
O4-C5-S6: 113.6
O4-C5-C7: 111.5
S6-C5-C7: 109.0
C5-C7-C8: 112.0
C7-C8-C9: 111.5
C7-C8-C12: 109.7
C9-C8-C12: 102.6
C8-C9-C10: 104.8
C9-C10-C11: 106.0

NC[C@H]1O[C@H](S)C[C@@H]2CCC[C@H]21

bond: length (Å)
N1-C2: 1.457
C2-C3: 1.527
C3-O4: 1.441
O4-C5: 1.418
C5-S6: 1.801
C5-C7: 1.524
C7-C8: 1.516
C8-C9: 1.524
C9-C10: 1.549
C10-C11: 1.551
C11-C12: 1.526
C12-C3: 1.519
C12-C8: 1.525

angle: value (degrees)
N1-C2-C3: 114.2
C2-C3-O4: 110.8
C2-C3-C12: 115.8
O4-C3-C12: 108.5
C3-O4-C5: 115.1
O4-C5-S6: 107.9
O4-C5-C7: 112.1
S6-C5-C7: 113.4
C5-C7-C8: 108.3
C7-C8-C9: 118.7
C7-C8-C12: 110.2
C9-C8-C12: 101.9
C8-C9-C10: 104.1
C9-C10-C11: 106.1